Reaction enthalpies from bond strengths (calculated, isolated molecules, 298.15 K, bond dissociation enthalpies in kcal/mol, from a machine-learned potential, ±0.6 kcal/mol):

c1cc(-c2cnc[nH]2)ccn1 + OO -> Oc1cnc[nH]1 + Oc1ccncc1
Broken: C-C in c1cc(-c2cnc[nH]2)ccn1 125.8, O-O in OO 50.1
Formed: C-O in Oc1cnc[nH]1 114.9, C-O in Oc1ccncc1 112.4
ΔH = 175.9 - 227.3 = -51.4 kcal/mol

FCc1cccs1 + BrBr -> Brc1cccs1 + FCBr
Broken: C-C in FCc1cccs1 106.9, Br-Br in BrBr 46.0
Formed: C-Br in Brc1cccs1 83.7, C-Br in FCBr 69.8
ΔH = 152.9 - 153.5 = -0.6 kcal/mol

NC(=O)c1cccc(C(=O)OCC=O)c1 + C -> CCC=O + NC(=O)c1cccc(C(=O)O)c1
Broken: C-O in NC(=O)c1cccc(C(=O)OCC=O)c1 80.5, C-H in C 104.7
Formed: C-C in CCC=O 83.5, O-H in NC(=O)c1cccc(C(=O)O)c1 110.1
ΔH = 185.2 - 193.6 = -8.4 kcal/mol